Conformers, computed (isolated molecules, atoms numbered as in the SMILES, hydrogens last, ±0.1 kcal/mol)

NN[C@]1(C(N)=O)CCNc2ccccc2[C@H]1CS[C@H]1CCCCS1

conformer	shape	relative energy (kcal/mol)
1	H25-N1-N2-C3 -154°; N1-N2-C3-C4 78°; N2-C3-C4-N5 -64°; C3-C4-N5-H28 169°; C15-C16-C17-S18 -59°; S18 on C19 equatorial	0.00
2	H25-N1-N2-C3 157°; N1-N2-C3-C4 52°; N2-C3-C4-N5 -133°; C3-C4-N5-H28 -26°; C15-C16-C17-S18 -154°	1.42
3	H25-N1-N2-C3 -86°; N1-N2-C3-C4 -76°; N2-C3-C4-N5 47°; C3-C4-N5-H28 -9°; C15-C16-C17-S18 -147°; S18 on C19 equatorial	1.56
4	H25-N1-N2-C3 155°; N1-N2-C3-C4 50°; N2-C3-C4-N5 -136°; C3-C4-N5-H28 16°; C15-C16-C17-S18 -64°	2.21
5	H25-N1-N2-C3 38°; N1-N2-C3-C4 74°; N2-C3-C4-N5 30°; C3-C4-N5-H28 -6°; C15-C16-C17-S18 52°; S18 on C19 equatorial	2.38

NN[C@]1(C(N)=O)CCNc2ccccc2[C@@H]1CS[C@H]1CCCCS1

conformer	shape	relative energy (kcal/mol)
1	H25-N1-N2-C3 -91°; N1-N2-C3-C4 -68°; N2-C3-C4-N5 -26°; C3-C4-N5-H28 12°; C15-C16-C17-S18 57°; S18 on C19 axial	0.00
2	H25-N1-N2-C3 -85°; N1-N2-C3-C4 66°; N2-C3-C4-N5 -175°; C3-C4-N5-H28 -13°; C15-C16-C17-S18 61°; S18 on C19 axial	1.40
3	H25-N1-N2-C3 81°; N1-N2-C3-C4 63°; N2-C3-C4-N5 179°; C3-C4-N5-H28 -13°; C15-C16-C17-S18 64°; S18 on C19 axial; hydrogen bond N1-H···O6 2.25 Å	2.56
4	H25-N1-N2-C3 -76°; N1-N2-C3-C4 75°; N2-C3-C4-N5 17°; C3-C4-N5-H28 11°; C15-C16-C17-S18 55°	4.04
5	H25-N1-N2-C3 169°; N1-N2-C3-C4 -75°; N2-C3-C4-N5 -131°; C3-C4-N5-H28 -170°; C15-C16-C17-S18 56°; S18 on C19 axial; hydrogen bond N1-H···O6 1.99 Å	7.17

NN[C@]1(C(N)=O)CCNc2ccccc2[C@@H]1CS[C@@H]1CCCCS1

conformer	shape	relative energy (kcal/mol)
1	H25-N1-N2-C3 36°; N1-N2-C3-C4 63°; N2-C3-C4-N5 46°; C3-C4-N5-H28 -178°; C15-C16-C17-S18 68°; S18 on C19 equatorial	0.00
2	H25-N1-N2-C3 88°; N1-N2-C3-C4 -55°; N2-C3-C4-N5 140°; C3-C4-N5-H28 -1°; C15-C16-C17-S18 66°	2.53
3	H25-N1-N2-C3 33°; N1-N2-C3-C4 -55°; N2-C3-C4-N5 -91°; C3-C4-N5-H28 180°; C15-C16-C17-S18 65°; hydrogen bond N1-H···O6 2.16 Å	4.40
4	H25-N1-N2-C3 145°; N1-N2-C3-C4 -52°; N2-C3-C4-N5 -44°; C3-C4-N5-H28 169°; C15-C16-C17-S18 -55°; S18 on C19 equatorial	4.68
5	H25-N1-N2-C3 -82°; N1-N2-C3-C4 74°; N2-C3-C4-N5 162°; C3-C4-N5-H28 -174°; C15-C16-C17-S18 58°; hydrogen bond N1-H···O6 2.28 Å	4.91

NN[C@]1(C(N)=O)SC[C@H](C=O)C[C@]1(F)S(=O)(=O)NC(F)F

conformer	shape	relative energy (kcal/mol)
1	H22-N1-N2-C3 153°; N1-N2-C3-C4 149°; N2-C3-C4-N5 168°; C3-C4-N5-H25 -11°; C8-C9-C10-O11 -122°; N2 on C3 axial; C4 on C3 equatorial; C10 on C9 equatorial; F14 on C13 axial; S15 on C13 equatorial; hydrogen bond N2-H···O6 1.94 Å	0.00
2	H22-N1-N2-C3 -173°; N1-N2-C3-C4 64°; N2-C3-C4-N5 -48°; C3-C4-N5-H25 175°; C8-C9-C10-O11 3°; N2 on C3 axial; C4 on C3 equatorial; C10 on C9 equatorial; F14 on C13 axial; S15 on C13 equatorial; hydrogen bond N2-H···O16 2.03 Å; hydrogen bond N18-H···O6 1.90 Å	0.33
3	H22-N1-N2-C3 -91°; N1-N2-C3-C4 149°; N2-C3-C4-N5 167°; C3-C4-N5-H25 -2°; C8-C9-C10-O11 4°; N2 on C3 axial; C4 on C3 equatorial; C10 on C9 equatorial; F14 on C13 axial; S15 on C13 equatorial; hydrogen bond N2-H···O6 1.96 Å	1.86
4	H22-N1-N2-C3 100°; N1-N2-C3-C4 -169°; N2-C3-C4-N5 -164°; C3-C4-N5-H25 -175°; C8-C9-C10-O11 -125°; N2 on C3 axial; C4 on C3 equatorial; C10 on C9 equatorial; F14 on C13 axial; S15 on C13 equatorial; hydrogen bond N1-H···O17 2.23 Å	4.60
5	H22-N1-N2-C3 153°; N1-N2-C3-C4 169°; N2-C3-C4-N5 -40°; C3-C4-N5-H25 180°; C8-C9-C10-O11 20°; hydrogen bond N2-H···O17 2.03 Å; hydrogen bond N18-H···O6 1.88 Å	5.52

NN[C@]1(C(N)=O)SC[C@@H](C=O)C[C@]1(F)S(=O)(=O)NC(F)F

conformer	shape	relative energy (kcal/mol)
1	H22-N1-N2-C3 -47°; N1-N2-C3-C4 58°; N2-C3-C4-N5 -161°; C3-C4-N5-H25 -174°; C8-C9-C10-O11 -105°; hydrogen bond N2-H···O17 2.16 Å	0.00
2	H22-N1-N2-C3 153°; N1-N2-C3-C4 161°; N2-C3-C4-N5 -163°; C3-C4-N5-H25 -169°; C8-C9-C10-O11 -10°; hydrogen bond N18-H···O6 2.21 Å	1.20
3	H22-N1-N2-C3 -47°; N1-N2-C3-C4 58°; N2-C3-C4-N5 -163°; C3-C4-N5-H25 -172°; C8-C9-C10-O11 -109°; hydrogen bond N1-H···O6 2.27 Å; hydrogen bond N2-H···O16 2.22 Å	2.30
4	H22-N1-N2-C3 109°; N1-N2-C3-C4 175°; N2-C3-C4-N5 -44°; C3-C4-N5-H25 11°; C8-C9-C10-O11 -11°; hydrogen bond N2-H···O17 2.06 Å; hydrogen bond N18-H···O6 1.89 Å	2.56
5	H22-N1-N2-C3 3°; N1-N2-C3-C4 159°; N2-C3-C4-N5 -13°; C3-C4-N5-H25 -172°; C8-C9-C10-O11 -7°; N2 on C3 equatorial; C4 on C3 axial; C10 on C9 equatorial; F14 on C13 equatorial; S15 on C13 axial; hydrogen bond N1-H···O17 2.14 Å	2.77

NN[C@]1(C(N)=O)SC[C@@H](C=O)C[C@@]1(F)S(=O)(=O)NC(F)F

conformer	shape	relative energy (kcal/mol)
1	H22-N1-N2-C3 -69°; N1-N2-C3-C4 72°; N2-C3-C4-N5 4°; C3-C4-N5-H25 169°; C8-C9-C10-O11 126°; N2 on C3 equatorial; C4 on C3 axial; C10 on C9 equatorial; F14 on C13 axial; S15 on C13 equatorial	0.00
2	H22-N1-N2-C3 150°; N1-N2-C3-C4 -68°; N2-C3-C4-N5 -19°; C3-C4-N5-H25 -8°; C8-C9-C10-O11 -6°; N2 on C3 equatorial; C4 on C3 axial; C10 on C9 equatorial; F14 on C13 axial; S15 on C13 equatorial; hydrogen bond N1-H···O16 2.20 Å	0.08
3	H22-N1-N2-C3 87°; N1-N2-C3-C4 68°; N2-C3-C4-N5 -43°; C3-C4-N5-H25 -180°; C8-C9-C10-O11 -6°; N2 on C3 equatorial; C4 on C3 axial; C10 on C9 equatorial; F14 on C13 axial; S15 on C13 equatorial	1.20
4	H22-N1-N2-C3 81°; N1-N2-C3-C4 70°; N2-C3-C4-N5 -31°; C3-C4-N5-H25 -174°; C8-C9-C10-O11 -109°; N2 on C3 equatorial; C4 on C3 axial; C10 on C9 equatorial; F14 on C13 axial; S15 on C13 equatorial	2.11
5	H22-N1-N2-C3 -164°; N1-N2-C3-C4 67°; N2-C3-C4-N5 -20°; C3-C4-N5-H25 -172°; C8-C9-C10-O11 -6°; N2 on C3 equatorial; C4 on C3 axial; C10 on C9 equatorial; F14 on C13 axial; S15 on C13 equatorial	2.66